Deprotonation enthalpies, computed (gas phase, 298.15 K, from a machine-learned potential, ±0.4 kcal/mol)

C#CNC(N)C(=O)O:

| ion formed | atom | deprotonation enthalpy (kcal/mol) |
| --- | --- | --- |
| C#CNC(N)C(=O)[O-] | O | 331.9 |
| C#C[N-]C(N)C(=O)O | N | 341.0 |
| C#CN[C-](N)C(=O)O | C | 363.1 |
| [C-]#CNC(N)C(=O)O | C | 370.4 |

CNCN(C)C:

| ion formed | atom | deprotonation enthalpy (kcal/mol) |
| --- | --- | --- |
| C[N-]CN(C)C | N | 387.6 |